# Electron affinities of radicals, computed (gas phase, 298.15 K, from a machine-learned potential, ±0.5 kcal/mol)

radical: anion; electron affinity (kcal/mol)
CN(Cc1ccccc1)C(=O)[CH]c1ccccc1: CN(Cc1ccccc1)C(=O)[CH-]c1ccccc1; 46.8
C#C[C](O)C(=O)OC[N+](=O)[O-]: C#C[C-](O)C(=O)OC[N+](=O)[O-]; 50.8
[NH]C(=O)C(=C=O)CCO: [NH-]C(=O)C(=C=O)CCO; 74.3
C#CC([O])C(=O)OC[N+](=O)[O-]: C#CC([O-])C(=O)OC[N+](=O)[O-]; 77.7
[C]#CC(O)C(=O)OC[N+](=O)[O-]: [C-]#CC(O)C(=O)OC[N+](=O)[O-]; 87.7